Conformers of CO[C@](O)(S)CCN, computed (isolated molecules, atoms numbered as in the SMILES, hydrogens last, ±0.004 eV)

| conformer | shape | ΔE (eV) |
| --- | --- | --- |
| 1 | C1-O2-C3-O4 48°; O2-C3-O4-H12 145°; O2-C3-S5-H13 -57°; O2-C3-C6-C7 -177°; C3-C6-C7-N8 63°; hydrogen bond O4-H···N8 1.83 Å | 0.000 |
| 2 | C1-O2-C3-O4 54°; O2-C3-O4-H12 83°; O2-C3-S5-H13 114°; O2-C3-C6-C7 -60°; C3-C6-C7-N8 -64°; hydrogen bond O4-H···N8 1.86 Å | 0.027 |
| 3 | C1-O2-C3-O4 53°; O2-C3-O4-H12 145°; O2-C3-S5-H13 105°; O2-C3-C6-C7 -175°; C3-C6-C7-N8 62°; hydrogen bond O4-H···N8 1.82 Å | 0.036 |
| 4 | C1-O2-C3-O4 -52°; O2-C3-O4-H12 149°; O2-C3-S5-H13 -56°; O2-C3-C6-C7 -179°; C3-C6-C7-N8 65°; hydrogen bond O4-H···N8 1.83 Å | 0.173 |

19
CO[C@](O)(S)CCN conformer 1, 0.000 eV
C -2.5796 -0.5621 1.1976
O -1.2529 -0.0675 1.3317
C -0.4208 -0.3072 0.2511
O -1.0498 0.0340 -0.9377
S -0.0294 -2.1270 0.0995
C 0.8390 0.5115 0.5121
C 1.8741 0.4554 -0.5988
N 1.3249 1.0383 -1.8341
H -2.5727 -1.6372 1.0182
H -3.0980 -0.0603 0.3839
H -3.0702 -0.3484 2.1416
H -0.3558 0.3852 -1.5343
H 0.4901 -2.2562 1.3270
H 0.5071 1.5421 0.6641
H 1.2788 0.1701 1.4483
H 2.7844 0.9597 -0.2657
H 2.1252 -0.5830 -0.8068
H 1.9031 0.8046 -2.6287
H 1.3024 2.0479 -1.7691

19
CO[C@](O)(S)CCN conformer 2, 0.027 eV
C -0.5550 1.9493 -1.5398
O -0.5265 0.5829 -1.1592
C 0.6251 0.1767 -0.4735
O 0.8872 0.9732 0.6356
S 2.1142 0.2715 -1.5647
C 0.3800 -1.2840 -0.1051
C -0.8444 -1.4702 0.7796
N -0.6396 -0.7995 2.0747
H 0.2353 2.1640 -2.2596
H -0.4428 2.5979 -0.6728
H -1.5244 2.1102 -2.0006
H 0.3215 0.6186 1.3523
H 2.7024 1.2404 -0.8585
H 0.2521 -1.8531 -1.0257
H 1.2739 -1.6578 0.3952
H -1.7047 -1.0100 0.2993
H -1.0510 -2.5381 0.8889
H 0.0048 -1.3308 2.6462
H -1.5081 -0.7412 2.5878

19
CO[C@](O)(S)CCN conformer 3, 0.036 eV
C -1.8762 -1.6982 1.4011
O -0.5209 -1.3388 1.1814
C -0.3027 -0.4783 0.1167
O -1.1122 0.6411 0.2322
S -0.6614 -1.3450 -1.5093
C 1.1867 -0.1517 0.1601
C 1.6429 0.8804 -0.8579
N 0.9792 2.1709 -0.6109
H -1.8730 -2.3505 2.2683
H -2.4848 -0.8184 1.5999
H -2.2738 -2.2365 0.5395
H -0.5995 1.3971 -0.1239
H -1.8216 -0.7175 -1.7173
H 1.3935 0.1980 1.1742
H 1.7400 -1.0797 0.0174
H 2.7323 0.9560 -0.8250
H 1.3618 0.5513 -1.8568
H 1.3775 2.6225 0.2026
H 1.1122 2.7972 -1.3924

19
CO[C@](O)(S)CCN conformer 4, 0.173 eV
C -0.1710 -2.3702 1.0699
O 0.7553 -1.8728 0.1138
C 0.3836 -0.6807 -0.5168
O -0.8914 -0.7990 -1.0499
S 1.5391 -0.5081 -1.9400
C 0.4992 0.5078 0.4437
C 0.0961 1.8474 -0.1545
N -1.3367 1.8418 -0.4922
H -1.1610 -2.4793 0.6335
H -0.2282 -1.7322 1.9543
H 0.2105 -3.3423 1.3654
H -1.3033 0.0894 -1.0165
H 2.6595 -0.5819 -1.2114
H -0.1338 0.3012 1.3110
H 1.5295 0.5550 0.7946
H 0.3586 2.6471 0.5421
H 0.6544 2.0098 -1.0747
H -1.5624 2.6058 -1.1134
H -1.8981 1.9613 0.3412